Computed bonds broken and formed (isolated molecules, 298.15 K, bond dissociation enthalpies in kJ/mol, from a machine-learned potential, ±2 kJ/mol)

N#CCC(O)CC(N)=O + OO -> NO + N#CCC(O)CC(=O)O: ΔH -95 kJ/mol
  broken: N-C in N#CCC(O)CC(N)=O 426, O-O in OO 210
  formed: N-O in NO 266, C-O in N#CCC(O)CC(=O)O 465